**Electron affinities of radicals (computed, isolated molecules, 298.15 K, ±2 kJ/mol)**

radical               anion                  electron affinity (kJ/mol)
CC1C[CH]C(=O)C(CO)C1  CC1C[CH-]C(=O)C(CO)C1  205.5
CC1CCC(=O)[C](CO)C1   CC1CCC(=O)[C-](CO)C1   192.0
CC1CCC(=O)C(C[O])C1   CC1CCC(=O)C(C[O-])C1   228.3